## Computed conformers of CC[C@@H]1C[C@H](OC)CCC[C@@H]1Cc1ccccc1 (gas phase, atoms numbered as in the SMILES, hydrogens last, machine-learned potential, ±0.1 kcal/mol)

conformer  shape                                                                            ΔE (kcal/mol)
1          C1-C2-C3-C4 -56°; C4-C5-O6-C7 159°; C10-C11-C12-C13 67°; C11-C12-C13-C14 -109°   0.00
2          C1-C2-C3-C4 180°; C4-C5-O6-C7 64°; C10-C11-C12-C13 64°; C11-C12-C13-C14 71°      0.14
3          C1-C2-C3-C4 -171°; C4-C5-O6-C7 76°; C10-C11-C12-C13 168°; C11-C12-C13-C14 118°   0.20
4          C1-C2-C3-C4 -176°; C4-C5-O6-C7 171°; C10-C11-C12-C13 52°; C11-C12-C13-C14 -112°  0.56
5          C1-C2-C3-C4 -74°; C4-C5-O6-C7 169°; C10-C11-C12-C13 54°; C11-C12-C13-C14 70°     0.83